# Computed reaction thermochemistry (isolated molecules, 298.15 K, machine-learned potential, ±2 kJ/mol)

| reaction | type | ΔH (kJ/mol) | Gibbs energy of reaction (kJ/mol) | log10 K |
| --- | --- | --- | --- | --- |
| Fc1ccns1 + nitric acid (O[N+](=O)[O-]) -> O=[N+]([O-])c1cnsc1F + water (O) | nitration of the aromatic ring with nitric acid | -92 | -87 | 15.2 |
| Fc1ccns1 + chlorine (ClCl) -> Fc1cc(Cl)ns1 + hydrogen chloride (Cl) | chlorination of the aromatic ring | -120 | -118 | 20.7 |
| Fc1ccns1 + chlorine (ClCl) -> Fc1sncc1Cl + hydrogen chloride (Cl) | chlorination of the aromatic ring | -103 | -101 | 17.8 |
| Fc1ccns1 + nitric acid (O[N+](=O)[O-]) -> O=[N+]([O-])c1cc(F)sn1 + water (O) | nitration of the aromatic ring with nitric acid | -105 | -100 | 17.6 |
| Fc1ccsc1Br + hydrogen chloride (Cl) -> Fc1ccsc1Cl + hydrogen bromide (Br) | exchange of bromine for chlorine | 8 | 8 | -1.5 |
| Fc1ccsc1Br + chlorine (ClCl) -> Fc1c(Cl)csc1Br + hydrogen chloride (Cl) | chlorination of the aromatic ring | -107 | -105 | 18.4 |
| Fc1ccsc1Br + chlorine (ClCl) -> Fc1cc(Cl)sc1Br + hydrogen chloride (Cl) | chlorination of the aromatic ring | -102 | -101 | 17.7 |
| Fc1ccsc1Br + nitric acid (O[N+](=O)[O-]) -> O=[N+]([O-])c1cc(F)c(Br)s1 + water (O) | nitration of the aromatic ring with nitric acid | -104 | -98 | 17.2 |
| Fc1ccsc1Br + nitric acid (O[N+](=O)[O-]) -> O=[N+]([O-])c1csc(Br)c1F + water (O) | nitration of the aromatic ring with nitric acid | -95 | -90 | 15.8 |